Enthalpies of isomers, computed (isolated molecules, 298.15 K):

C4H8N3P (±0.4 kcal/mol)

| isomer | enthalpy above the lowest of these (kcal/mol) |
| --- | --- |
| CP(C)c1c[nH]nn1 | 15.5 |
| CP(C)c1nc[nH]n1 | 0.0 |

C6H6F2O3 (±0.5 kcal/mol)

| isomer | enthalpy above the lowest of these (kcal/mol) |
| --- | --- |
| O=C(CC(=O)[C@H]1CO1)C(F)F | 37.1 |
| O=CC(=O)CCC(=O)C(F)F | 15.2 |
| CC(=O)CC(=O)C(=O)C(F)F | 13.6 |
| O=C/C=C/C(=O)OCC(F)F | 11.8 |
| O=CCC(=O)C(=O)CC(F)F | 11.1 |
| CC(=O)C(=O)CC(=O)C(F)F | 10.2 |
| O=C/C(O)=C/C(=O)CC(F)F | 7.3 |
| O=C[C@H](/C=C\C(=O)O)C(F)F | 2.7 |
| O=C(O)CC(=O)/C=C/C(F)F | 0.0 |

C11H12O2 (±0.2 kcal/mol)

| isomer | enthalpy above the lowest of these (kcal/mol) |
| --- | --- |
| COc1cccc(/C=C\CC=O)c1 | 0.6 |
| COc1cccc(/C=C/CC=O)c1 | 0.0 |

C14H27NOS5 (±0.3 kcal/mol)

| isomer | enthalpy above the lowest of these (kcal/mol) |
| --- | --- |
| CS[C@H]1S[C@](S)(CCN[C@H]2CCSCO2)C[C@H](SC)[C@@H]1C | 3.8 |
| CS[C@H]1S[C@](S)(CCN[C@H]2CCSCO2)C[C@@H](SC)[C@@H]1C | 2.4 |
| CS[C@H]1S[C@](S)(CCN[C@H]2CCSCO2)C[C@H](SC)[C@H]1C | 1.8 |
| CS[C@H]1S[C@@](S)(CCN[C@H]2CCSCO2)C[C@@H](SC)[C@@H]1C | 0.0 |